Reaction thermochemistry (calculated, isolated molecules, 298.15 K, machine-learned potential, ±0.9 kcal/mol)

| reaction | type | ΔH (kcal/mol) |
| --- | --- | --- |
| COC(=O)c1cccc(CCF)c1 + ClCl (chlorine) = COC(=O)c1cccc(C(Cl)CF)c1 + Cl (hydrogen chloride) | chlorination of a saturated carbon | -27.9 |
| COC(=O)c1cccc(CCF)c1 + ClCl (chlorine) = COC(=O)c1cc(CCF)ccc1Cl + Cl (hydrogen chloride) | chlorination of the aromatic ring | -23.9 |
| COC(=O)c1cccc(CCNC(C)=O)c1 + O[N+](=O)[O-] (nitric acid) = COC(=O)c1cc(CCNC(C)=O)ccc1[N+](=O)[O-] + O (water) | nitration of the aromatic ring with nitric acid | -24.7 |
| COC(=O)c1cccc(CCNC(C)=O)c1 + C (methane) = CC (ethane) + COC(=O)c1cccc(CCNC=O)c1 | exchange of groups with methane | 9.3 |
| COC(=O)c1cccc(CCOC(C)=O)c1 + C (methane) = CC(=O)OCCc1cccc(C)c1 + COC=O (methyl formate) | exchange of groups with methane | 10.0 |
| COC(=O)c1cccc(CCOC(C)=O)c1 + ClCl (chlorine) = COC(=O)c1cccc(C(Cl)COC(C)=O)c1 + Cl (hydrogen chloride) | chlorination of a saturated carbon | -28.5 |
| COC(=O)c1cccc(CCS(C)(=O)=O)c1 + C (methane) = CCc1cccc(C(=O)OC)c1 + CS(C)(=O)=O (dimethyl sulfone) | exchange of groups with methane | 3.7 |
| COC(=O)c1cccc(CCS(C)(=O)=O)c1 + ClCl (chlorine) = COC(=O)c1cccc(CCS(=O)(=O)CCl)c1 + Cl (hydrogen chloride) | chlorination of a saturated carbon | -23.8 |